Calculated effects of one substituent (isolated molecules, 298.15 K, machine-learned potential, ±2 kJ/mol)

**Bond dissociation enthalpy**

substituent: molecule; product; bond dissociation enthalpy (kJ/mol)
cyclopropyl: NC(=O)c1ccc(C2CC2)o1; NC(=O)c1[c]cc(C2CC2)o1 + [H]; 504.7
methoxy: COc1ccc(C(N)=O)o1; COc1c[c]c(C(N)=O)o1 + [H]; 506.0
benzyl: NC(=O)c1ccc(Cc2ccccc2)o1; NC(=O)c1[c]cc(Cc2ccccc2)o1 + [H]; 506.6
ethyl: CCc1ccc(C(N)=O)o1; CCc1c[c]c(C(N)=O)o1 + [H]; 506.7
bromo: NC(=O)c1ccc(Br)o1; NC(=O)c1[c]cc(Br)o1 + [H]; 507.8
hydroxymethyl: NC(=O)c1ccc(CO)o1; NC(=O)c1[c]cc(CO)o1 + [H]; 507.8
H: 2-carbamoylfuran (NC(=O)c1ccco1); NC(=O)c1[c]cco1 + [H]; 507.8
chloro: NC(=O)c1ccc(Cl)o1; NC(=O)c1[c]cc(Cl)o1 + [H]; 508.0
fluoro: NC(=O)c1ccc(F)o1; NC(=O)c1[c]cc(F)o1 + [H]; 508.2
carboxy: NC(=O)c1ccc(C(=O)O)o1; NC(=O)c1[c]cc(C(=O)O)o1 + [H]; 509.3
trifluoromethyl: NC(=O)c1ccc(C(F)(F)F)o1; NC(=O)c1[c]cc(C(F)(F)F)o1 + [H]; 510.5
cyano: N#Cc1ccc(C(N)=O)o1; N#Cc1c[c]c(C(N)=O)o1 + [H]; 511.1

**Deprotonation enthalpy**

substituent: molecule; product; deprotonation enthalpy (kJ/mol)
nitro: C=Cc1cc([N+](=O)[O-])[nH]n1; C=Cc1cc([N+](=O)[O-])[n-]n1; 1377.7
methylsulfonyl: C=Cc1cc(S(C)(=O)=O)[nH]n1; C=Cc1cc(S(C)(=O)=O)[n-]n1; 1385.6
trifluoromethyl: C=Cc1cc(C(F)(F)F)[nH]n1; C=Cc1cc(C(F)(F)F)[n-]n1; 1404.0
carbamoyl: C=Cc1cc(C(N)=O)[nH]n1; C=Cc1cc(C(N)=O)[n-]n1; 1409.9
carboxy: C=Cc1cc(C(=O)O)[nH]n1; C=Cc1cc(C(=O)O)[n-]n1; 1423.5
methoxycarbonyl: C=Cc1cc(C(=O)OC)[nH]n1; C=Cc1cc(C(=O)OC)[n-]n1; 1429.7
acetamido: C=Cc1cc(NC(C)=O)[nH]n1; C=Cc1cc(NC(C)=O)[n-]n1; 1429.8
phenyl: C=Cc1cc(-c2ccccc2)[nH]n1; C=Cc1cc(-c2ccccc2)[n-]n1; 1432.8
methylthio: C=Cc1cc(SC)[nH]n1; C=Cc1cc(SC)[n-]n1; 1437.9
aminomethyl: C=Cc1cc(CN)[nH]n1; C=Cc1cc(CN)[n-]n1; 1454.2
tert-butyl: C=Cc1cc(C(C)(C)C)[nH]n1; C=Cc1cc(C(C)(C)C)[n-]n1; 1456.2
ethyl: C=Cc1cc(CC)[nH]n1; C=Cc1cc(CC)[n-]n1; 1462.3

**Proton affinity**

substituent: molecule; product; proton affinity (kJ/mol)
4-nitrophenyl: O=CCC(=O)C(=O)Cc1ccc([N+](=O)[O-])cc1; O=CCC(=[OH+])C(=O)Cc1ccc([N+](=O)[O-])cc1; 794.1
nitro: O=CCC(=O)C(=O)C[N+](=O)[O-]; O=CCC(=[OH+])C(=O)C[N+](=O)[O-]; 796.1
hydroxy: O=CCC(=O)C(=O)CO; O=CCC(=[OH+])C(=O)CO; 796.8
H: CC(=O)C(=O)CC=O; CC(=O)C(=[OH+])CC=O; 804.9
4-methylphenyl: Cc1ccc(CC(=O)C(=O)CC=O)cc1; Cc1ccc(CC(=O)C(=[OH+])CC=O)cc1; 831.9
2-hydroxyethyl: O=CCC(=O)C(=O)CCCO; O=CCC(=[OH+])C(=O)CCCO; 851.5